Computed geometry and vibrations of C=CO[C@H](/C=C/C#N)c1ccc(F)cc1, C12H10FNO (isolated molecules, Å, at the energy minimum):

25
C=CO[C@H](/C=C/C#N)c1ccc(F)cc1
C 2.8564 0.0333 -1.1830
H 0.8087 3.3340 1.0129
C -0.4383 -0.3492 0.0695
C -1.0832 0.2254 -1.0228
H 1.1443 -0.1720 1.4960
C 0.5506 2.3044 1.2122
H 1.9280 -1.6778 -0.3917
H -0.5979 1.0217 -1.5699
C 1.9673 -0.5961 -0.4102
C -2.9395 -1.2300 -0.6825
H -2.8671 0.2269 -2.2428
C -2.3458 -0.2084 -1.4037
H 2.9059 1.1111 -1.2156
C -0.2336 1.9547 2.2297
H -0.6055 2.7355 2.8731
H -2.8269 -2.6161 0.9383
C -2.3240 -1.8260 0.4018
H -0.5337 0.9403 2.4360
C 3.7823 -0.6942 -1.9937
N 4.5421 -1.2687 -2.6529
C -1.0632 -1.3719 0.7750
F -4.1584 -1.6542 -1.0477
H -0.5693 -1.8181 1.6292
C 0.9578 0.1013 0.4505
O 1.1429 1.4943 0.2923

Harmonic vibrations (cm^-1): 29, 40, 63, 103, 116, 136, 154, 206, 233, 249, 258, 328, 401, 419, 420, 470, 505, 541, 549, 611, 646, 684, 708, 742, 772, 832, 836, 845, 852, 885, 948, 960, 981, 987, 990, 998, 1033, 1042, 1106, 1120, 1175, 1216, 1236, 1268, 1281, 1296, 1320, 1323, 1344, 1361, 1375, 1447, 1450, 1551, 1647, 1659, 1680, 1695, 2278, 3005, 3172, 3182, 3185, 3196, 3213, 3218, 3218, 3219, 3276
Zero-point energy: 5.163 eV
Entropy at 298.15 K (vibrations below 60 cm^-1 counted as 60): 492.6 J/(mol K)
Rotational constants (GHz): 0.815, 0.354, 0.278